## Computed enthalpies of isomers (isolated molecules, 298.15 K, machine-learned potential, ±1 kJ/mol)

### C6H8F3NO

isomer: enthalpy above the lowest of these (kJ/mol)
- CC(=O)C/N=C/CC(F)(F)F: 0.0
- CC(=O)C/N=C\CC(F)(F)F: 11.2

### C10H15F3O2

- CC(C)(C)[C@@H]1CC[C@@H](OC(F)(F)F)C1=O: 0.0
- CC(C)(C)[C@@H]1CC[C@H](OC(F)(F)F)C1=O: 3.7